Reaction thermochemistry, computed (gas phase, 298.15 K, ±2 kJ/mol)

reaction                                                                         heat of reaction (kJ/mol)  Gibbs energy of reaction (kJ/mol)
NC(N)C(=O)NCF + chlorine, ClCl -> NC(N)C(=O)NC(F)Cl + hydrogen chloride, Cl      -122                       -120
NC(O)C(=O)NCBr + hydrogen chloride, Cl -> NC(O)C(=O)NCCl + hydrogen bromide, Br  9                          8
NC(O)C(=O)NCC=O + methanol, CO -> COC(O)CNC(=O)C(N)O                             -52                        4
NC(O)C(=O)NCCO + methane, C -> ethanol, CCO + CNC(=O)C(N)O                       25                         10
NC(O)C(=O)NCCl + methane, C -> CC(=O)NCCl + NCO                                  43                         32
NC(O)C(=O)NCF -> NC(=O)C(=O)NCF + hydrogen, [H][H]                               9                          -28
NC(O)C(=O)NCS + chlorine, ClCl -> NC(O)(Cl)C(=O)NCS + hydrogen chloride, Cl      -132                       -129
NC(S)C(=O)NCBr + water, O -> NC(S)C(=O)O + NCBr                                  16                         10